**Enthalpies of homolysis of OCC(CO)Cc1ccccc1, calculated (isolated molecules, 298.15 K, from a machine-learned potential, ±2 kJ/mol)**

bond: radicals formed | enthalpy of homolysis (kJ/mol)
C-H: OCC(CO)Cc1cc[c]cc1 + [H] | 471.8
C-H: OCC(CO)Cc1c[c]ccc1 + [H] | 470.1
C-H: OCC(CO)Cc1[c]cccc1 + [H] | 469.4
O-H: [O]CC(CO)Cc1ccccc1 + [H] | 441.1
C-C: [CH2]C(CO)CO + [c]1ccccc1 | 433.1
C-H: OC[C](CO)Cc1ccccc1 + [H] | 406.6
C-O: [OH] + [CH2]C(CO)Cc1ccccc1 | 398.6
C-H: O[CH]C(CO)Cc1ccccc1 + [H] | 395.4
C-H: OCC([CH]c1ccccc1)CO + [H] | 369.4
C-C: [CH2]O + OC[CH]Cc1ccccc1 | 366.6
C-C: OC[CH]CO + [CH2]c1ccccc1 | 329.2